# Computed geometry (isolated molecules, Å, at the energy minimum)

## O=C(Cc1ccccn1)[C@H]1CCC[C@H]2CCC[C@@H]21, C16H21NO

39
C16H21NO
C -3.91 1.09 -1.24
H -3.67 3.21 -1.02
C 0.99 0.99 -1.48
H 3.44 -2.72 -0.19
H 2.45 -1.26 -1.94
H -3.78 -1.03 -1.60
H -0.49 1.73 1.12
C 2.47 -2.26 -0.02
H 0.32 1.85 -3.30
C 2.35 -1.00 -0.88
H -1.46 -0.04 3.12
H 1.71 0.68 1.14
C 0.87 0.03 0.85
H -1.33 3.17 -1.90
C -0.43 0.66 1.32
C -3.27 -0.08 -1.66
H 1.50 -0.29 3.52
H 2.32 -2.88 2.04
H 0.15 -1.90 1.33
C -1.36 1.05 -2.21
H -4.92 1.05 -0.87
H 0.19 -0.91 -0.95
H 1.71 -2.98 -0.34
C 2.28 -1.96 1.47
C 0.07 0.99 -2.69
C -1.92 2.27 -1.82
C 0.96 -1.24 1.67
H 3.09 -1.32 1.82
O 1.65 1.97 -1.19
H 0.21 0.07 -3.25
C -3.21 2.28 -1.33
C 0.61 -0.74 3.07
C 1.02 -0.27 -0.64
H 0.28 -1.54 3.74
C -0.48 0.33 2.84
N -2.02 -0.11 -2.13
H 3.16 -0.31 -0.64
H -0.29 1.22 3.44
H -1.27 0.19 0.81

Rotational constants (GHz): 0.653, 0.311, 0.262

## O=C(Cc1ccccn1)c1ccc2[nH]nnc2n1, C12H9N5O

27
C12H9N5O
H -0.66 0.60 -2.59
H 0.67 -0.29 -3.35
N -2.39 1.15 1.78
N 2.01 -0.06 -0.80
O -0.08 -2.40 -2.28
C -1.09 -2.40 0.34
C -0.23 -1.32 -1.76
C 1.24 2.10 -1.50
C -1.90 0.03 1.15
C -2.11 -1.09 1.98
H 3.56 -0.09 0.55
H 2.23 3.80 -0.65
H 0.54 2.68 -2.09
H 3.79 2.37 0.71
N -2.73 -0.56 3.06
H -0.73 -3.33 -0.08
N -2.88 0.78 2.92
H -1.84 -3.24 2.17
C 0.21 -0.03 -2.40
C -1.70 -2.36 1.57
C -0.90 -1.22 -0.42
H -3.06 -1.00 3.90
C 2.18 2.72 -0.69
C 1.19 0.71 -1.53
N -1.29 -0.01 -0.04
C 2.91 0.56 -0.03
C 3.04 1.93 0.06

Rotational constants (GHz): 0.660, 0.330, 0.260

## O=C(Cc1ccccn1)c1ccns1, C10H8N2OS

22
C10H8N2OS
N 3.64 -1.43 1.62
C 3.47 -0.76 0.50
C -1.00 0.68 -0.21
H 4.23 -0.84 -0.27
C 0.26 0.51 1.92
C -0.37 1.45 0.91
O -0.27 0.25 2.98
H -0.44 0.13 -3.37
C -0.95 0.05 -2.41
C -2.71 -0.79 -1.04
H -2.48 -1.25 -3.14
N -0.40 0.74 -1.41
H 0.37 2.13 0.50
S 2.37 -1.16 2.62
H -2.59 -0.10 1.00
C -2.09 -0.72 -2.29
H -1.13 2.02 1.45
C 1.55 -0.10 1.56
C -2.15 -0.08 0.01
C 2.30 0.02 0.40
H 2.00 0.61 -0.45
H -3.60 -1.38 -0.90

Rotational constants (GHz): 1.207, 0.395, 0.342

## O=C(Cc1cccn1C(=O)Nc1ncc[nH]1)n1cccn1, C13H12N6O2

33
C13H12N6O2
C 2.15 -1.40 1.98
C -0.77 4.68 1.36
H -1.48 -0.17 0.58
C 0.70 -2.11 0.17
O 1.03 -3.28 0.30
H 0.22 3.72 -1.61
C 0.42 -0.00 1.60
C -0.45 1.55 -0.08
N 1.06 -1.16 1.15
H -2.14 -3.01 -4.51
H 2.97 -0.32 3.67
N -0.34 -3.77 -1.94
N -1.23 -1.97 -2.88
O -0.07 1.21 -1.18
H -1.36 1.11 1.80
C -1.55 -3.08 -3.62
C 2.22 -0.41 2.91
N 0.02 -1.62 -0.89
H -1.03 5.30 2.21
C -0.51 -2.43 -1.89
N -0.49 2.92 0.23
H -1.04 -5.24 -3.35
H 0.86 1.35 3.23
C -0.29 5.09 0.09
C 1.12 0.47 2.67
C -0.12 3.93 -0.61
H 0.20 -4.29 -1.27
C -0.83 0.59 1.02
C -1.01 -4.21 -3.06
H -0.09 6.09 -0.26
N -0.89 3.37 1.45
H -0.03 -0.62 -1.08
H 2.75 -2.27 1.81

Rotational constants (GHz): 0.517, 0.200, 0.150

## O=C(Cc1cccnc1)c1cnc2cc[nH]c2c1, C14H11N3O

29
C14H11N3O
C 0.27 -0.51 2.88
C -1.58 -0.19 -2.64
C -0.70 0.85 -2.34
H 1.19 1.72 -2.87
C -0.74 0.01 2.10
C -1.02 1.86 -1.26
N 2.00 0.13 1.29
C 1.62 -0.44 2.45
H 1.32 1.07 -0.38
C 1.01 0.63 0.55
H -1.90 -1.90 -3.91
H -1.87 2.47 -1.56
H -1.79 -0.02 2.37
N 0.82 0.08 -4.04
H -2.51 -0.28 -2.10
H 1.76 -1.98 5.36
H 3.49 -1.18 3.45
C 0.48 0.93 -3.07
N 0.26 -1.15 4.10
C -1.24 -1.08 -3.65
C -0.35 0.60 0.90
C -1.41 1.17 0.03
C 2.42 -1.06 3.46
C 1.56 -1.47 4.44
H -0.16 2.52 -1.11
O -2.59 1.07 0.33
C -0.04 -0.91 -4.32
H 0.26 -1.59 -5.10
H -0.55 -1.34 4.65

Rotational constants (GHz): 0.903, 0.233, 0.209

## O=C(Cc1cccnn1)[C@H]1CC[C@H]2C[C@H]3OCCC[C@@H]3OC[C@@H]2C1, C19H26N2O3

50
C19H26N2O3
H 1.39 -3.09 0.40
H -2.09 -0.58 -2.56
H 0.41 -1.38 -5.54
H -1.98 1.21 -4.21
C 0.22 -0.34 2.11
O -0.85 -0.00 4.23
C 1.02 -1.66 1.96
H -0.95 -2.85 -1.61
N 2.47 3.60 2.42
C -1.05 -0.68 -0.03
C 0.16 0.05 3.57
H -1.92 -1.26 -0.36
H 0.87 -2.28 2.84
C -1.08 0.69 -0.70
H -0.46 1.39 -0.14
C 0.59 -2.43 0.71
C -1.16 -0.49 1.49
C -0.15 -1.43 -2.99
H -0.28 -3.06 0.94
H 2.08 -1.43 1.90
H -2.59 -1.01 -5.16
C -1.11 -0.24 -2.90
C -0.59 -1.75 -5.28
O -0.57 0.73 -2.02
C 1.84 4.55 3.09
C -0.03 -2.26 -1.72
H -0.85 -2.54 -5.98
H 0.53 5.11 4.71
H 1.42 0.41 5.25
H 2.32 0.04 3.76
H 0.78 -2.97 -1.88
C 0.21 -1.48 -0.43
O -0.56 -2.34 -4.00
N 2.34 2.33 2.80
H 0.83 -1.01 -3.25
H -1.59 -0.15 -6.32
H 0.77 0.45 1.60
H -2.11 1.07 -0.68
H 0.28 2.69 5.43
H -0.28 0.88 -4.50
H -1.77 0.39 1.72
H 1.04 -0.78 -0.58
C 1.03 4.30 4.20
H 1.99 5.55 2.72
C 1.59 2.02 3.86
C -1.59 -0.61 -5.33
H -1.67 -1.33 1.96
C 1.46 0.56 4.18
C -1.24 0.42 -4.27
C 0.89 2.99 4.59

Rotational constants (GHz): 0.475, 0.112, 0.099